Electron affinities of radicals, computed (gas phase, 298.15 K, from a machine-learned potential, ±0.5 kcal/mol):

radical: anion | electron affinity (kcal/mol)
- C=CC[N]C(=O)NCC(=O)O: C=CC[N-]C(=O)NCC(=O)O | 78.5
- C=CCNC(=O)[N]CC(=O)O: C=CCNC(=O)[N-]CC(=O)O | 78.1
- C=CCNC(=O)N[CH]C(=O)O: C=CCNC(=O)N[CH-]C(=O)O | 42.8
- C=CCNC(=O)NCC([O])=O: C=CCNC(=O)NCC(=O)[O-] | 91.8
- C=CC[N]C(=O)NCC(=O)OC: C=CC[N-]C(=O)NCC(=O)OC | 59.6
- C=CCNC(=O)[N]CC(=O)OC: C=CCNC(=O)[N-]CC(=O)OC | 64.3
- C=CCNC(=O)N[CH]C(=O)OC: C=CCNC(=O)N[CH-]C(=O)OC | 41.6
- C=CC[N]C(=O)NCC(F)(F)F: C=CC[N-]C(=O)NCC(F)(F)F | 67.0
- C=CCNC(=O)[N]CC(F)(F)F: C=CCNC(=O)[N-]CC(F)(F)F | 69.2
- C=CC[N]C(=O)NCC(N)=O: C=CC[N-]C(=O)NCC(N)=O | 69.5
- C=CCNC(=O)[N]CC(N)=O: C=CCNC(=O)[N-]CC(N)=O | 69.6
- C=CCNC(=O)N[CH]C(N)=O: C=CCNC(=O)N[CH-]C(N)=O | 38.1
- C=CCNC(=O)NCC([NH])=O: C=CCNC(=O)NCC([NH-])=O | 78.6